Geometry (calculated, gas phase, Å, at the energy minimum)

20
C6H10N2O2
C -1.124 0.299 0.946
N -0.151 -0.569 -0.891
C -1.437 -0.731 -0.921
H -2.177 -2.224 -3.764
C 2.860 1.365 2.158
H -0.599 -2.198 -2.966
H -3.126 -1.097 -1.908
O 1.305 0.404 0.652
C 1.402 1.089 1.896
C -1.509 -1.633 -3.147
H 2.975 1.890 3.105
H 0.967 0.464 2.682
H -1.441 0.761 1.857
C 0.051 0.086 0.310
H -1.240 -0.714 -3.672
N -2.161 -1.375 -1.875
H 3.279 1.979 1.365
H 0.825 2.016 1.837
H 3.419 0.433 2.207
O -2.117 -0.244 0.129

Structure: CCOc1coc(NC)n1

20
C6H9ClN2OS
Cl -2.601 3.307 -1.415
H 2.396 -1.687 1.376
O 0.256 -0.553 0.362
H 0.760 1.358 1.782
H -1.433 2.845 0.981
C -1.044 1.355 -0.292
C 0.757 -1.836 0.000
C -0.794 -0.386 -1.838
H 1.964 -3.339 0.925
H -0.512 -1.313 -2.304
C -0.483 0.066 -0.587
N -0.918 1.977 0.953
N 0.415 2.229 1.403
S -1.798 0.727 -2.685
C 1.564 -2.355 1.162
H -0.084 -2.496 -0.228
H 0.944 -2.436 2.052
H 1.004 2.459 0.608
C -1.764 1.816 -1.357
H 1.372 -1.739 -0.898

Structure: CCOc1csc(Cl)c1NN

39
C12H18O5S4
H 5.743 0.700 -3.119
H -4.171 2.188 -0.504
C -1.325 0.166 -0.743
H 3.287 -0.855 0.444
C 2.641 1.918 -1.339
H -4.020 0.927 4.974
S 5.003 -1.160 -1.790
C 1.361 -0.168 -0.151
C 2.680 -0.884 -0.461
C -3.423 0.922 2.922
C 5.601 -0.363 -3.291
H 2.077 1.776 -2.262
S 1.539 1.608 0.073
O 0.406 0.055 -2.624
H 2.912 -0.294 -2.533
O -1.501 -1.081 1.310
H -2.043 -2.792 0.273
C -2.220 -2.324 1.240
C -1.962 -0.160 0.427
H 0.940 -0.559 0.777
O 3.787 1.113 -1.316
H -1.823 -2.946 2.035
H -5.363 1.038 3.829
C -3.350 1.499 -0.403
H 2.469 -1.925 -0.707
H 2.959 2.952 -1.242
O -0.051 -2.013 -1.326
H -2.454 0.446 3.081
C 3.474 -0.248 -1.595
O -3.980 0.455 1.681
H -3.273 2.002 2.849
H -4.535 -0.504 4.074
H 4.907 -0.526 -4.113
S 0.108 -0.589 -1.374
C -4.397 0.573 4.016
H 6.556 -0.821 -3.533
S -2.134 1.407 -1.600
C -3.142 0.618 0.623
H -3.284 -2.149 1.396

Structure: CCOc1csc(S(=O)(=O)[C@H]2C[C@H](SC)OCS2)c1OC